**Snake of single atoms of O and Si, Si6O6, calculated**

Start (Å):
O 0.01 -0.02 -0.02
Si 0.95 1.58 0.02
O 2.35 2.42 0.08
Si 3.80 1.29 -0.09
O 4.67 -0.31 -0.06
Si 5.67 -1.74 0.05
O 7.26 -2.41 -0.02
Si 8.41 -1.07 0.00
O 9.48 0.50 0.04
Si 10.51 1.88 -0.02
O 11.91 2.24 -0.08
Si 13.30 0.64 0.00

Relaxed: Si6O6
Energy released: 1448 kJ/mol, ±2%